# Conformers, computed (isolated molecules, atoms numbered as in the SMILES, hydrogens last, from a machine-learned potential, ±0.4 kJ/mol)

## O=C(O)[C@H](NBr)c1ccc(C(F)(F)F)cc1

conformer	shape	energy above the lowest (kJ/mol)
1	O1-C2-O3-H17 1°; O1-C2-C4-N5 31°; C2-C4-N5-Br6 65°; C2-C4-C7-C8 -133°; C9-C10-C11-F12 -85°	0.0
2	O1-C2-O3-H17 0°; O1-C2-C4-N5 -13°; C2-C4-N5-Br6 159°; C2-C4-C7-C8 -99°; C9-C10-C11-F12 -155°	2.6
3	O1-C2-O3-H17 1°; O1-C2-C4-N5 37°; C2-C4-N5-Br6 -174°; C2-C4-C7-C8 -125°; C9-C10-C11-F12 151°	3.8
4	O1-C2-O3-H17 1°; O1-C2-C4-N5 29°; C2-C4-N5-Br6 71°; C2-C4-C7-C8 -117°; C9-C10-C11-F12 -119°	6.8
5	O1-C2-O3-H17 -1°; O1-C2-C4-N5 137°; C2-C4-N5-Br6 167°; C2-C4-C7-C8 -102°; C9-C10-C11-F12 -34°	8.9

## O=C(O)[C@H](NBr)c1ccc(F)cc1

conformer	shape	energy above the lowest (kJ/mol)
1	O1-C2-O3-H14 1°; O1-C2-C4-N5 33°; C2-C4-N5-Br6 64°; C2-C4-C7-C8 47°	0.0
2	O1-C2-O3-H14 0°; O1-C2-C4-N5 -12°; C2-C4-N5-Br6 159°; C2-C4-C7-C8 80°	4.1
3	O1-C2-O3-H14 1°; O1-C2-C4-N5 38°; C2-C4-N5-Br6 -175°; C2-C4-C7-C8 -126°	4.4
4	O1-C2-O3-H14 1°; O1-C2-C4-N5 29°; C2-C4-N5-Br6 71°; C2-C4-C7-C8 62°	6.7
5	O1-C2-O3-H14 176°; O1-C2-C4-N5 -161°; C2-C4-N5-Br6 81°; C2-C4-C7-C8 -129°	7.8